A relaxed molecule, computed positions (pm). Atoms in the order of the SMILES, hydrogens last

atom x y z
C1 -179.2 -260.8 -128.1
C2 -196.7 -150.1 -200.2
C3 -209.2 -13.3 -140.7
O4 -331.9 47.9 -180.1
C5 -99.6 80.7 -188.5
C6 41.5 35.5 -148.7
C7 143.8 126.6 -211.7
C8 245.8 186.1 -150.0
C9 58.5 22.1 0.6
C10 113.5 -94.0 54.7
C11 131.0 -108.0 191.8
C12 93.0 -4.8 276.7
C13 106.8 -22.1 424.9
F14 216.3 -92.0 457.0
F15 113.9 95.0 488.9
F16 2.2 -88.5 476.9
C17 38.2 112.0 224.6
C18 21.6 125.0 87.4
H19 -170.9 -357.9 -174.7
H20 -172.3 -256.4 -20.2
H21 -203.7 -155.1 -308.4
H22 -204.7 -21.6 -31.6
H23 -403.3 -11.0 -154.6
H24 -120.4 180.2 -149.1
H25 -105.7 88.0 -297.3
H26 56.5 -64.0 -191.8
H27 130.8 142.1 -318.4
H28 263.4 173.5 -44.1
H29 314.4 248.6 -205.0
H30 142.9 -174.4 -11.5
H31 174.1 -198.3 232.5
H32 9.3 192.2 290.8
H33 -20.0 216.5 47.7

Bonds of each atom but hydrogen, with their lengths:
C1: C2 133.3, H19 108.0, H20 108.2
C2: C1 133.3, C3 149.7, H21 108.5
C3: C2 149.7, O4 142.7, C5 152.1, H22 109.5
O4: C3 142.7, H23 96.0
C5: C3 152.1, C6 153.4, H24 109.0, H25 109.2
C6: C5 153.4, C7 150.8, C9 150.9, H26 109.5
C7: C6 150.8, C8 133.2, H27 108.6
C8: C7 133.2, H28 108.1, H29 107.9
C9: C6 150.9, C10 139.4, C18 139.6
C10: C9 139.4, C11 138.9, H30 108.2
C11: C10 138.9, C12 138.9, H31 108.0
C12: C11 138.9, C13 149.8, C17 139.1
C13: C12 149.8, F14 133.8, F15 133.6, F16 134.4
F14: C13 133.8
F15: C13 133.6
F16: C13 134.4
C17: C12 139.1, C18 138.8, H32 107.9
C18: C9 139.6, C17 138.8, H33 108.1

Double bonds: C1=C2, C7=C8
Aromatic bonds: C9:C10, C9:C18, C10:C11, C11:C12, C12:C17, C17:C18

SMILES: C=C[C@H](O)C[C@@H](C=C)c1ccc(C(F)(F)F)cc1